# Computed conformers (isolated molecules, atoms numbered as in the SMILES, hydrogens last, machine-learned potential, ±0.1 kcal/mol)

## CCO[C@@H]1c2ncsc2C[C@@](C)(C(N)=O)[C@]1(N)P(C)C

conformer	shape	energy above the lowest (kcal/mol)
1	C1-C2-O3-C4 -172°; C2-O3-C4-C5 -77°; C10-C11-C13-N14 -138°; C11-C13-N14-H33 -172°; C11-C16-N17-H35 -42°; hydrogen bond N17-H···O15 2.19 Å	0.00
2	C1-C2-O3-C4 74°; C2-O3-C4-C5 -112°; C10-C11-C13-N14 167°; C11-C13-N14-H33 -13°; C11-C16-N17-H35 -72°; hydrogen bond N14-H···N17 1.99 Å	2.12
3	C1-C2-O3-C4 -173°; C2-O3-C4-C5 -77°; C10-C11-C13-N14 55°; C11-C13-N14-H33 171°; C11-C16-N17-H35 -163°; hydrogen bond N14-H···N17 2.03 Å	2.73
4	C1-C2-O3-C4 -172°; C2-O3-C4-C5 -73°; C10-C11-C13-N14 54°; C11-C13-N14-H33 168°; C11-C16-N17-H35 88°; hydrogen bond N14-H···N17 2.06 Å	4.14
5	C1-C2-O3-C4 72°; C2-O3-C4-C5 -110°; C10-C11-C13-N14 173°; C11-C13-N14-H33 -177°; C11-C16-N17-H35 165°; hydrogen bond N14-H···N17 2.00 Å	5.22

## CCO[C@@H]1c2ncsc2C[C@](C)(C(N)=O)[C@@]1(N)P(C)C

conformer	shape	energy above the lowest (kcal/mol)
1	C1-C2-O3-C4 178°; C2-O3-C4-C5 -91°; C10-C11-C13-N14 -74°; C11-C13-N14-H33 -19°; C11-C16-N17-H35 -180°; hydrogen bond N14-H···N17 1.95 Å	0.00
2	C1-C2-O3-C4 -178°; C2-O3-C4-C5 -87°; C10-C11-C13-N14 133°; C11-C13-N14-H33 13°; C11-C16-N17-H35 60°; hydrogen bond N17-H···O15 2.25 Å	1.48
3	C1-C2-O3-C4 -165°; C2-O3-C4-C5 -78°; C10-C11-C13-N14 161°; C11-C13-N14-H33 173°; C11-C16-N17-H35 -160°	3.47
4	C1-C2-O3-C4 179°; C2-O3-C4-C5 -90°; C10-C11-C13-N14 -49°; C11-C13-N14-H33 -169°; C11-C16-N17-H35 102°; hydrogen bond N14-H···N17 2.24 Å; hydrogen bond N17-H···O3 2.09 Å	4.12
5	C1-C2-O3-C4 -176°; C2-O3-C4-C5 -53°; C10-C11-C13-N14 167°; C11-C13-N14-H33 21°; C11-C16-N17-H35 -95°; hydrogen bond N14-H···N17 2.14 Å; hydrogen bond N17-H···O3 2.05 Å	4.63

## CCO[C@@H]1c2ncsc2C[C@](C)(C(N)=O)[C@]1(N)P(C)C

conformer	shape	energy above the lowest (kcal/mol)
1	C1-C2-O3-C4 -177°; C2-O3-C4-C5 -67°; C10-C11-C13-N14 171°; C11-C13-N14-H33 172°; C11-C16-N17-H35 75°	0.00
2	C1-C2-O3-C4 -180°; C2-O3-C4-C5 -86°; C10-C11-C13-N14 178°; C11-C13-N14-H33 2°; C11-C16-N17-H35 153°; hydrogen bond N14-H···N17 2.18 Å; hydrogen bond N17-H···O3 2.27 Å	0.05
3	C1-C2-O3-C4 -67°; C2-O3-C4-C5 -48°; C10-C11-C13-N14 169°; C11-C13-N14-H33 172°; C11-C16-N17-H35 -167°	0.80
4	C1-C2-O3-C4 -179°; C2-O3-C4-C5 -93°; C10-C11-C13-N14 -71°; C11-C13-N14-H33 -179°; C11-C16-N17-H35 75°; hydrogen bond N14-H···O3 1.81 Å	4.91

## N#C[C@@H]1CSCS[C@@H]1SC[C@]1(OC(F)(F)F)CC[C@@H]1CCO

conformer	shape	energy above the lowest (kcal/mol)
1	S7-C8-S9-C10 -166°; C8-S9-C10-C11 -75°; S9-C10-C11-O12 71°; C10-C11-O12-C13 -144°; C11-O12-C13-F14 -59°; C2 on C3 axial; S9 on C8 equatorial	0.00
2	S7-C8-S9-C10 101°; C8-S9-C10-C11 91°; S9-C10-C11-O12 -52°; C10-C11-O12-C13 -95°; C11-O12-C13-F14 160°; C2 on C3 axial; S9 on C8 equatorial	0.30
3	S7-C8-S9-C10 78°; C8-S9-C10-C11 -150°; S9-C10-C11-O12 169°; C10-C11-O12-C13 89°; C11-O12-C13-F14 76°; C2 on C3 axial; S9 on C8 equatorial	1.93
4	S7-C8-S9-C10 73°; C8-S9-C10-C11 -134°; S9-C10-C11-O12 -179°; C10-C11-O12-C13 -60°; C11-O12-C13-F14 -157°; C2 on C3 axial; S9 on C8 equatorial	2.10

## N#C[C@@H]1CSCS[C@H]1SC[C@@]1(OC(F)(F)F)CC[C@@H]1CCO

conformer	shape	energy above the lowest (kcal/mol)
1	S7-C8-S9-C10 -71°; C8-S9-C10-C11 -87°; S9-C10-C11-O12 177°; C10-C11-O12-C13 -37°; C11-O12-C13-F14 -45°; C2 on C3 axial; S9 on C8 axial	0.00
2	S7-C8-S9-C10 -57°; C8-S9-C10-C11 -78°; S9-C10-C11-O12 69°; C10-C11-O12-C13 90°; C11-O12-C13-F14 -157°; C2 on C3 axial; S9 on C8 axial	1.51
3	S7-C8-S9-C10 -67°; C8-S9-C10-C11 160°; S9-C10-C11-O12 175°; C10-C11-O12-C13 96°; C11-O12-C13-F14 -38°; C2 on C3 axial; S9 on C8 axial	2.95
4	S7-C8-S9-C10 -65°; C8-S9-C10-C11 169°; S9-C10-C11-O12 173°; C10-C11-O12-C13 91°; C11-O12-C13-F14 -38°; C2 on C3 axial; S9 on C8 axial	3.57
5	S7-C8-S9-C10 -150°; C8-S9-C10-C11 92°; S9-C10-C11-O12 -179°; C10-C11-O12-C13 54°; C11-O12-C13-F14 36°; C2 on C3 axial; S9 on C8 axial	4.49

## O=C[C@@H](Nc1ccco1)C(=O)O

conformer	shape	energy above the lowest (kcal/mol)
1	O1-C2-C3-N4 8°; C2-C3-N4-C5 -147°; C3-N4-C5-C6 -22°; C2-C3-C10-O11 68°; C3-C10-O12-H19 -2°	0.00
2	O1-C2-C3-N4 7°; C2-C3-N4-C5 -136°; C3-N4-C5-C6 130°; C2-C3-C10-O11 64°; C3-C10-O12-H19 -3°; hydrogen bond N4-H···O1 2.12 Å	0.34
3	O1-C2-C3-N4 -172°; C2-C3-N4-C5 -89°; C3-N4-C5-C6 -143°; C2-C3-C10-O11 -139°; C3-C10-O12-H19 -11°; hydrogen bond N4-H···O11 2.14 Å; hydrogen bond O12-H···O1 1.84 Å	1.46
4	O1-C2-C3-N4 10°; C2-C3-N4-C5 -152°; C3-N4-C5-C6 156°; C2-C3-C10-O11 65°; C3-C10-O12-H19 180°	3.04
5	O1-C2-C3-N4 7°; C2-C3-N4-C5 -138°; C3-N4-C5-C6 -26°; C2-C3-C10-O11 0°; C3-C10-O12-H19 177°; hydrogen bond N4-H···O1 2.14 Å	3.66